Enthalpies of homolysis (calculated, isolated molecules, 298.15 K, some bonds left out, ±0.5 kcal/mol)

**CSc1cccc(C(=O)c2cccc3[nH]cnc23)c1**

bond: radicals formed; enthalpy of homolysis (kcal/mol)
C-S: [CH3] + O=C(c1cccc([S])c1)c1cccc2[nH]cnc12; 67.3
C-S: C[S] + O=C(c1c[c]ccc1)c1cccc2[nH]cnc12; 86.9
C-C: CSc1c[c]ccc1 + O=[C]c1cccc2[nH]cnc12; 98.1
C-C: CSc1cccc([C]=O)c1 + [c]1cccc2[nH]cnc12; 98.2
C-H: [CH2]Sc1cccc(C(=O)c2cccc3[nH]cnc23)c1 + [H]; 94.1
C-H: CSc1[c]ccc(C(=O)c2cccc3[nH]cnc23)c1 + [H]; 112.5
C-H: CSc1c[c]cc(C(=O)c2cccc3[nH]cnc23)c1 + [H]; 112.6
C-H: CSc1cc[c]c(C(=O)c2cccc3[nH]cnc23)c1 + [H]; 113.4
C-H: CSc1cccc(C(=O)c2[c]ccc3[nH]cnc23)c1 + [H]; 114.7
C-H: CSc1cccc(C(=O)c2c[c]cc3[nH]cnc23)c1 + [H]; 113.3
C-H: CSc1cccc(C(=O)c2cc[c]c3[nH]cnc23)c1 + [H]; 113.5
N-H: CSc1cccc(C(=O)c2cccc3c2N=C[N]3)c1 + [H]; 100.5
C-H: CSc1cccc(C(=O)c2cccc3[nH][c]nc23)c1 + [H]; 115.9
C-H: CSc1[c]c(C(=O)c2cccc3[nH]cnc23)ccc1 + [H]; 111.5

**NC(=O)c1ccc(O)[nH]1**

C-N: [NH2] + O=[C]c1ccc(O)[nH]1; 98.4
C-C: N[C]=O + Oc1cc[c][nH]1; 113.8
C-O: NC(=O)c1cc[c][nH]1 + [OH]; 116.2
N-H: [NH]C(=O)c1ccc(O)[nH]1 + [H]; 109.4
C-H: NC(=O)c1[c]cc(O)[nH]1 + [H]; 118.6
C-H: NC(=O)c1c[c]c(O)[nH]1 + [H]; 120.2
N-H: NC(=O)C1=CC=C(O)[N]1 + [H]; 81.2

**CCC(O)COOC**

C-C: [CH3] + [CH2]C(O)COOC; 90.6
C-C: [CH2]C + COOC[CH]O; 86.1
C-O: CC[CH]COOC + [OH]; 97.6
C-O: [CH2]C(O)CC + CO[O]; 70.8
O-O: CCC(O)C[O] + C[O]; 38.5
C-O: CCC(O)CO[O] + [CH3]; 67.7
C-H: [CH2]CC(O)COOC + [H]; 101.7
C-H: C[CH]C(O)COOC + [H]; 100.4
C-H: CC[C](O)COOC + [H]; 94.5
O-H: CCC([O])COOC + [H]; 107.4

**CSN1CC(CO)CC1=O**

C-S: [CH3] + O=C1CC(CO)CN1[S]; 64.3
N-S: C[S] + O=C1CC(CO)C[N]1; 72.4
C-C: CSN1C[CH]CC1=O + [CH2]O; 85.5
C-O: [CH2]C1CC(=O)N(SC)C1 + [OH]; 94.7
C-H: [CH2]SN1CC(CO)CC1=O + [H]; 96.0
C-H: CSN1[CH]C(CO)CC1=O + [H]; 94.1
C-H: CSN1C[C](CO)CC1=O + [H]; 98.2
C-H: CSN1CC([CH]O)CC1=O + [H]; 95.2
O-H: CSN1CC(C[O])CC1=O + [H]; 105.3
C-H: CSN1CC(CO)[CH]C1=O + [H]; 95.4

**CC(=O)OCOC(=O)NCC1CC1**

C-C: [CH3] + O=[C]OCOC(=O)NCC1CC1; 94.9
C-O: C[C]=O + [O]COC(=O)NCC1CC1; 96.5
C-O: CC([O])=O + [CH2]OC(=O)NCC1CC1; 90.3
C-O: [CH2]OC(C)=O + [O]C(=O)NCC1CC1; 90.7
C-O: CC(=O)OC[O] + O=[C]NCC1CC1; 96.6
C-N: CC(=O)OCO[C]=O + [NH]CC1CC1; 103.1
C-N: CC(=O)OCOC([NH])=O + [CH2]C1CC1; 95.5
C-C: [CH2]NC(=O)OCOC(C)=O + [CH]1CC1; 93.3
C-H: [CH2]C(=O)OCOC(=O)NCC1CC1 + [H]; 98.5
C-H: CC(=O)O[CH]OC(=O)NCC1CC1 + [H]; 101.4
N-H: CC(=O)OCOC(=O)[N]CC1CC1 + [H]; 110.1
C-H: CC(=O)OCOC(=O)N[CH]C1CC1 + [H]; 94.8
C-H: CC(=O)OCOC(=O)NC[C]1CC1 + [H]; 106.8
C-H: CC(=O)OCOC(=O)NCC1[CH]C1 + [H]; 108.9